**Geometry and vibrations (calculated, isolated molecules, Å, at the energy minimum)**

CC(=O)OC[SiH2]CC#N, C5H9NO2Si:

18
C5H9NO2Si
O 1.351 -0.081 0.054
C -0.618 -2.123 -0.933
O -0.008 1.616 0.557
Si -1.277 -0.913 0.359
H 0.467 -2.162 -0.877
N -1.362 -1.273 -3.286
C 2.223 1.795 1.282
C -1.061 0.903 -0.133
H 2.174 1.538 2.340
H -1.959 1.469 0.099
C -1.018 -1.686 -2.260
H -0.888 0.973 -1.209
H -1.023 -3.117 -0.744
C 1.177 1.005 0.559
H -0.688 -1.188 1.681
H 3.202 1.525 0.904
H 2.045 2.861 1.179
H -2.736 -1.143 0.428

Vibrational wavenumbers, cm⁻¹: 22, 30, 62, 88, 122, 152, 209, 234, 311, 365, 430, 461, 559, 611, 623, 662, 674, 753, 775, 834, 895, 924, 956, 971, 1011, 1069, 1077, 1183, 1192, 1279, 1285, 1352, 1414, 1445, 1475, 1484, 1490, 1774, 2237, 2271, 2284, 3051, 3067, 3071, 3134, 3140, 3147, 3183
Zero-point energy: 3.648 eV
Entropy at 298.15 K (vibrations below 60 cm^-1 counted as 60): 439.2 J/(mol K)
Rotational constants (GHz): 2.511, 0.782, 0.749

C=C(C)/C(CCOC)=N/C, C8H15NO:

25
C8H15NO
H 1.431 0.808 1.332
H -2.090 -0.378 3.341
H -0.815 1.393 2.245
N 1.471 -0.868 -0.716
C 0.744 0.177 -0.601
C -0.696 0.698 1.405
H -1.730 -2.041 2.824
C 2.231 -1.346 0.428
H 1.146 -0.396 -3.323
C -1.850 -1.016 2.485
C 0.595 0.997 0.662
H -2.677 -0.967 1.769
H 0.617 2.058 0.414
O -0.638 -0.628 1.882
H -0.232 -1.309 -2.772
H 3.053 -0.664 0.658
H -1.285 1.977 -2.750
H -1.559 0.818 0.741
C -0.752 1.705 -1.850
H 2.662 -2.311 0.175
H -0.484 0.092 -3.836
H 1.610 -1.457 1.317
H -0.852 2.370 -1.006
C 0.107 -0.303 -3.012
C -0.006 0.591 -1.814

Vibrational wavenumbers, cm⁻¹: 43, 79, 84, 97, 116, 182, 194, 226, 230, 240, 293, 382, 407, 425, 476, 511, 550, 646, 711, 761, 854, 918, 930, 995, 1005, 1023, 1054, 1068, 1086, 1104, 1152, 1167, 1177, 1192, 1219, 1262, 1283, 1355, 1383, 1417, 1423, 1430, 1445, 1476, 1481, 1487, 1496, 1500, 1507, 1512, 1528, 1531, 1669, 1683, 2983, 2996, 3019, 3026, 3050, 3052, 3074, 3096, 3122, 3124, 3130, 3135, 3141, 3158, 3243
Zero-point energy: 6.002 eV
Entropy at 298.15 K (vibrations below 60 cm^-1 counted as 60): 453.3 J/(mol K)
Rotational constants (GHz): 1.656, 0.904, 0.722

C=C/C=C(/O)Cc1ccc([N+](=O)[O-])cc1, C11H11NO3:

26
C11H11NO3
C 0.044 -0.987 -0.106
H -2.643 0.223 1.560
C 0.019 -2.300 0.336
O -1.925 -4.390 2.445
C 1.420 1.983 -2.145
H 0.539 1.510 -2.563
C -0.981 -2.682 1.218
C -0.880 1.355 -0.183
H 1.344 2.706 1.656
C 1.414 2.298 -0.730
H 3.357 2.705 -2.583
O 0.484 2.326 1.460
C -1.902 -0.485 1.215
H 0.823 -0.667 -0.786
H 2.420 1.985 -4.004
H -1.055 1.366 -1.257
N -1.019 -4.071 1.688
H -1.682 1.926 0.286
C 0.417 2.029 0.130
H 0.752 -3.023 0.013
C 2.455 2.238 -2.956
C -1.945 -1.797 1.669
O -0.143 -4.827 1.294
C -0.916 -0.068 0.324
H -2.702 -2.136 2.358
H 2.305 2.783 -0.340

Vibrational wavenumbers, cm⁻¹: 14, 25, 53, 64, 119, 141, 160, 220, 237, 289, 316, 362, 395, 417, 428, 470, 493, 519, 529, 580, 640, 667, 676, 713, 756, 822, 851, 856, 860, 875, 890, 907, 950, 986, 994, 998, 1010, 1036, 1121, 1134, 1164, 1195, 1200, 1224, 1232, 1270, 1311, 1329, 1341, 1351, 1387, 1415, 1450, 1478, 1484, 1535, 1584, 1649, 1652, 1656, 1718, 3066, 3120, 3132, 3150, 3169, 3184, 3191, 3234, 3234, 3248, 3822
Zero-point energy: 5.502 eV
Entropy at 298.15 K (vibrations below 60 cm^-1 counted as 60): 494.1 J/(mol K)
Rotational constants (GHz): 1.326, 0.267, 0.239

C=C/C=C(\O)Cc1ccc([N+](=O)[O-])cc1, C11H11NO3:

26
C11H11NO3
H 1.129 0.462 0.500
O -1.341 0.415 -4.770
C 1.125 0.518 1.579
C -0.697 -1.598 -0.589
C -1.509 0.613 -2.077
C -1.574 0.638 -0.691
O -0.549 -1.598 -4.679
H -2.064 0.208 1.891
H -0.382 -2.455 -0.008
H 2.341 1.098 3.307
C 0.015 0.111 2.217
C 2.321 1.026 2.224
H -1.417 -1.414 1.966
H 4.283 1.792 2.085
H 0.644 0.449 3.991
H -0.265 -2.517 -2.496
N -0.969 -0.575 -4.159
C -0.624 -1.646 -1.974
C -1.172 -0.462 0.066
H 3.461 1.375 0.481
O -0.151 0.114 3.570
H -1.940 1.524 -0.190
C -1.229 -0.416 1.565
C 3.416 1.419 1.561
C -1.034 -0.534 -2.693
H -1.819 1.453 -2.677

Vibrational wavenumbers, cm⁻¹: 23, 39, 43, 55, 104, 117, 169, 196, 227, 298, 310, 351, 382, 402, 417, 449, 493, 525, 533, 604, 641, 668, 681, 712, 768, 828, 838, 852, 868, 887, 895, 915, 952, 984, 994, 996, 1002, 1037, 1116, 1120, 1134, 1197, 1200, 1212, 1234, 1304, 1321, 1334, 1347, 1349, 1387, 1413, 1448, 1467, 1485, 1538, 1587, 1652, 1654, 1656, 1723, 3040, 3080, 3126, 3152, 3188, 3190, 3196, 3235, 3235, 3248, 3836
Zero-point energy: 5.496 eV
Entropy at 298.15 K (vibrations below 60 cm^-1 counted as 60): 498.8 J/(mol K)
Rotational constants (GHz): 1.161, 0.275, 0.251

Fc1cccc2ccc(Br)cc12, C10H6BrF:

18
C10H6BrF
C 0.528 1.835 0.237
C 0.223 -2.070 -1.311
Br 0.101 -3.811 -2.028
H -0.134 3.183 1.747
C -1.140 -0.011 1.451
H -1.639 1.507 2.838
H 1.832 0.848 -1.918
H -1.162 -2.458 0.268
C 1.078 -1.142 -1.943
C -0.409 -0.427 0.316
H 1.642 -1.442 -2.813
C -0.512 -1.739 -0.206
C -1.056 1.247 1.968
C 1.180 0.129 -1.441
H 1.179 2.554 -0.241
C -0.203 2.183 1.343
F -1.948 -0.913 2.032
C 0.441 0.526 -0.299

Vibrational wavenumbers, cm⁻¹: 80, 146, 163, 211, 272, 302, 312, 420, 484, 501, 512, 536, 572, 618, 649, 727, 754, 790, 840, 845, 889, 902, 904, 977, 987, 1054, 1081, 1105, 1163, 1185, 1226, 1258, 1288, 1351, 1397, 1419, 1473, 1486, 1539, 1623, 1635, 1682, 3186, 3188, 3205, 3214, 3220, 3223
Zero-point energy: 3.508 eV
Entropy at 298.15 K (vibrations below 60 cm^-1 counted as 60): 403.7 J/(mol K)
Rotational constants (GHz): 1.616, 0.365, 0.298

OCCc1ncc[nH]1, C5H8N2O:

16
C5H8N2O
C 0.121 -0.912 -1.019
H 1.224 -0.584 -2.833
C 1.005 -0.047 -1.911
H -2.092 -1.112 0.701
C -0.253 -0.192 0.234
N -1.385 -0.443 0.943
H 0.122 1.878 2.607
H -0.783 -1.198 -1.561
C -0.242 1.117 1.941
H 2.026 0.683 -0.469
O 2.242 0.247 -1.307
H 0.465 0.869 -2.172
H -2.185 0.384 2.761
C -1.389 0.388 2.041
H 0.663 -1.827 -0.770
N 0.461 0.749 0.814

Vibrational wavenumbers, cm⁻¹: 39, 171, 186, 292, 332, 494, 535, 638, 650, 659, 722, 741, 871, 881, 931, 947, 1005, 1079, 1100, 1109, 1138, 1179, 1215, 1231, 1289, 1367, 1403, 1409, 1462, 1476, 1499, 1514, 1527, 1596, 3007, 3035, 3081, 3099, 3267, 3293, 3676, 3682
Zero-point energy: 3.647 eV
Entropy at 298.15 K (vibrations below 60 cm^-1 counted as 60): 351.5 J/(mol K)
Rotational constants (GHz): 5.152, 1.443, 1.169